## Computed reaction thermochemistry (gas phase, 298.15 K, ±0.03 eV)

reaction: reaction enthalpy (eV), Gibbs energy of reaction (eV)
COCN=CCS(C)(=O)=O + hydrogen ([H][H]) = COCNCCS(C)(=O)=O: -0.979, -0.609
COCN=CCSC + methane (C) = CC=NCOC + dimethyl sulfide (CSC): 0.175, 0.095
COCN=CCc1ccccc1 + chlorine (ClCl) = COC(Cl)N=CCc1ccccc1 + hydrogen chloride (Cl): -1.436, -1.416
CS(=O)(=O)CC=NCBr + hydrogen ([H][H]) = CS(=O)(=O)CCNCBr: -1.175, -0.778